**Calculated reaction thermochemistry (isolated molecules, 298.15 K, ±0.7 kcal/mol)**

{"reaction": "C#CCC(O)COC(C)=O + ClCl → C#CCC(O)C(Cl)OC(C)=O + Cl", "type": "chlorination of a saturated carbon", "delta_h_kcal_per_mol": -28.1}
{"reaction": "C#CCC(O)COC(C)=O + C → C#CCC(O)COC=O + CC", "type": "exchange of groups with methane", "delta_h_kcal_per_mol": 10.5}
{"reaction": "CN(C)CC(CCS)Cc1ccccc1 + ClCl → CN(C)CC(CCS)C(Cl)c1ccccc1 + Cl", "type": "chlorination of a saturated carbon", "delta_h_kcal_per_mol": -28.9}
{"reaction": "CN(C)CC(CCS)Cc1ccccc1 + O[N+](=O)[O-] → CN(C)CC(CCS)Cc1ccc([N+](=O)[O-])cc1 + O", "type": "nitration of the aromatic ring with nitric acid", "delta_h_kcal_per_mol": -30.7}
{"reaction": "CC(C)C1=NOCC1 + ClCl → CC(C)C1=NOC(Cl)C1 + Cl", "type": "chlorination of a saturated carbon", "delta_h_kcal_per_mol": -33.3}
{"reaction": "CC(C)C1=NOCC1 + C → CC + CCC1=NOCC1", "type": "exchange of groups with methane", "delta_h_kcal_per_mol": 4.0}
{"reaction": "C=CC(CC(=O)O)SC=CCO + Cl → C=CC(CC(=O)O)SCC(Cl)CO", "type": "addition of hydrogen chloride to the C=C bond", "delta_h_kcal_per_mol": -15.2}
{"reaction": "C=CC(CC(=O)O)SC=CCO + [H][H] → C=CC(CC(=O)O)SCCCO", "type": "hydrogenation of the C=C bond", "delta_h_kcal_per_mol": -28.0}
{"reaction": "COc1ccnc(C(C)(C)C)n1 + ClCl → COc1cc(Cl)nc(C(C)(C)C)n1 + Cl", "type": "chlorination of the aromatic ring", "delta_h_kcal_per_mol": -30.8}
{"reaction": "COc1ccnc(C(C)(C)C)n1 + ClCl → COc1ccnc(C(C)(C)CCl)n1 + Cl", "type": "chlorination of a saturated carbon", "delta_h_kcal_per_mol": -29.1}
{"reaction": "Fc1ccc(C2C=CCOO2)cc1 + O[N+](=O)[O-] → O=[N+]([O-])c1cc(F)ccc1C1C=CCOO1 + O", "type": "nitration of the aromatic ring with nitric acid", "delta_h_kcal_per_mol": -26.5}
{"reaction": "Fc1ccc(C2C=CCOO2)cc1 + Br → Fc1ccc(C2OOCCC2Br)cc1", "type": "addition of hydrogen bromide to the C=C bond", "delta_h_kcal_per_mol": -16.8}